Bond lengths and angles (computed, isolated molecules, atoms numbered as in the SMILES, hydrogens last)

CS(=O)(=O)CC(=O)/C=C(/O)CCl:

{"bond": "C1-S2", "length_angstrom": 1.763}
{"bond": "S2=O3", "length_angstrom": 1.432}
{"bond": "S2=O4", "length_angstrom": 1.434}
{"bond": "S2-C5", "length_angstrom": 1.787}
{"bond": "C5-C6", "length_angstrom": 1.518}
{"bond": "C6=O7", "length_angstrom": 1.227}
{"bond": "C6-C8", "length_angstrom": 1.446}
{"bond": "C8=C9", "length_angstrom": 1.352}
{"bond": "C9-O10", "length_angstrom": 1.332}
{"bond": "C9-C11", "length_angstrom": 1.510}
{"bond": "C11-Cl12", "length_angstrom": 1.787}
{"bond": "C1-H13", "length_angstrom": 1.086}
{"bond": "C1-H14", "length_angstrom": 1.086}
{"bond": "C1-H15", "length_angstrom": 1.088}
{"bond": "C5-H16", "length_angstrom": 1.089}
{"bond": "C5-H17", "length_angstrom": 1.088}
{"bond": "C8-H18", "length_angstrom": 1.079}
{"bond": "O10-H19", "length_angstrom": 0.968}
{"bond": "C11-H20", "length_angstrom": 1.084}
{"bond": "C11-H21", "length_angstrom": 1.085}

{"angle": "C1-S2-O3", "value_degrees": 108.5}
{"angle": "C1-S2-O4", "value_degrees": 108.5}
{"angle": "C1-S2-C5", "value_degrees": 104.0}
{"angle": "O3-S2-O4", "value_degrees": 120.2}
{"angle": "O3-S2-C5", "value_degrees": 107.1}
{"angle": "O4-S2-C5", "value_degrees": 107.4}
{"angle": "S2-C5-C6", "value_degrees": 111.3}
{"angle": "C5-C6-O7", "value_degrees": 118.8}
{"angle": "C5-C6-C8", "value_degrees": 116.7}
{"angle": "O7-C6-C8", "value_degrees": 124.5}
{"angle": "C6-C8-C9", "value_degrees": 122.6}
{"angle": "C8-C9-O10", "value_degrees": 118.6}
{"angle": "C8-C9-C11", "value_degrees": 122.7}
{"angle": "O10-C9-C11", "value_degrees": 118.6}

CS(=O)(=O)CC(=O)/C=C(\O)CCl:

{"bond": "C1-S2", "length_angstrom": 1.762}
{"bond": "S2=O3", "length_angstrom": 1.433}
{"bond": "S2=O4", "length_angstrom": 1.432}
{"bond": "S2-C5", "length_angstrom": 1.790}
{"bond": "C5-C6", "length_angstrom": 1.509}
{"bond": "C6=O7", "length_angstrom": 1.241}
{"bond": "C6-C8", "length_angstrom": 1.436}
{"bond": "C8=C9", "length_angstrom": 1.359}
{"bond": "C9-O10", "length_angstrom": 1.323}
{"bond": "C9-C11", "length_angstrom": 1.497}
{"bond": "C11-Cl12", "length_angstrom": 1.767}
{"bond": "C1-H13", "length_angstrom": 1.086}
{"bond": "C1-H14", "length_angstrom": 1.088}
{"bond": "C1-H15", "length_angstrom": 1.086}
{"bond": "C5-H16", "length_angstrom": 1.088}
{"bond": "C5-H17", "length_angstrom": 1.089}
{"bond": "C8-H18", "length_angstrom": 1.076}
{"bond": "O10-H19", "length_angstrom": 0.993}
{"bond": "C11-H20", "length_angstrom": 1.087}
{"bond": "C11-H21", "length_angstrom": 1.087}

{"angle": "C1-S2-O3", "value_degrees": 108.6}
{"angle": "C1-S2-O4", "value_degrees": 108.5}
{"angle": "C1-S2-C5", "value_degrees": 104.0}
{"angle": "O3-S2-O4", "value_degrees": 120.4}
{"angle": "O3-S2-C5", "value_degrees": 107.4}
{"angle": "O4-S2-C5", "value_degrees": 106.7}
{"angle": "S2-C5-C6", "value_degrees": 111.5}
{"angle": "C5-C6-O7", "value_degrees": 118.5}
{"angle": "C5-C6-C8", "value_degrees": 118.5}
{"angle": "O7-C6-C8", "value_degrees": 123.1}
{"angle": "C6-C8-C9", "value_degrees": 119.6}
{"angle": "C8-C9-O10", "value_degrees": 123.3}
{"angle": "C8-C9-C11", "value_degrees": 126.1}
{"angle": "O10-C9-C11", "value_degrees": 110.6}

COCC(=O)/C=C\[S@@](C)=O:

{"bond": "C1-O2", "length_angstrom": 1.412}
{"bond": "O2-C3", "length_angstrom": 1.403}
{"bond": "C3-C4", "length_angstrom": 1.513}
{"bond": "C4=O5", "length_angstrom": 1.218}
{"bond": "C4-C6", "length_angstrom": 1.474}
{"bond": "C6=C7", "length_angstrom": 1.339}
{"bond": "C7-S8", "length_angstrom": 1.789}
{"bond": "S8-C9", "length_angstrom": 1.803}
{"bond": "S8=O10", "length_angstrom": 1.481}
{"bond": "C1-H11", "length_angstrom": 1.093}
{"bond": "C1-H12", "length_angstrom": 1.093}
{"bond": "C1-H13", "length_angstrom": 1.085}
{"bond": "C3-H14", "length_angstrom": 1.097}
{"bond": "C3-H15", "length_angstrom": 1.096}
{"bond": "C6-H16", "length_angstrom": 1.080}
{"bond": "C7-H17", "length_angstrom": 1.085}
{"bond": "C9-H18", "length_angstrom": 1.086}
{"bond": "C9-H19", "length_angstrom": 1.087}
{"bond": "C9-H20", "length_angstrom": 1.087}

{"angle": "C1-O2-C3", "value_degrees": 111.3}
{"angle": "O2-C3-C4", "value_degrees": 111.1}
{"angle": "C3-C4-O5", "value_degrees": 119.1}
{"angle": "C3-C4-C6", "value_degrees": 119.2}
{"angle": "O5-C4-C6", "value_degrees": 121.7}
{"angle": "C4-C6-C7", "value_degrees": 121.1}
{"angle": "C6-C7-S8", "value_degrees": 127.4}
{"angle": "C7-S8-C9", "value_degrees": 96.2}
{"angle": "C7-S8-O10", "value_degrees": 104.1}
{"angle": "C9-S8-O10", "value_degrees": 106.4}

C=C(Cl)[C@@]1(C(C)(C)C)[C@@H](Cc2nncc(C)c2S)CC[C@@H]1N:

{"bond": "C1=C2", "length_angstrom": 1.332}
{"bond": "C2-Cl3", "length_angstrom": 1.761}
{"bond": "C2-C4", "length_angstrom": 1.517}
{"bond": "C4-C5", "length_angstrom": 1.600}
{"bond": "C5-C6", "length_angstrom": 1.537}
{"bond": "C5-C7", "length_angstrom": 1.536}
{"bond": "C5-C8", "length_angstrom": 1.539}
{"bond": "C4-C9", "length_angstrom": 1.567}
{"bond": "C9-C10", "length_angstrom": 1.545}
{"bond": "C10-C11", "length_angstrom": 1.501}
{"bond": "C11:N12", "length_angstrom": 1.336}
{"bond": "N12:N13", "length_angstrom": 1.329}
{"bond": "N13:C14", "length_angstrom": 1.327}
{"bond": "C14:C15", "length_angstrom": 1.393}
{"bond": "C15-C16", "length_angstrom": 1.495}
{"bond": "C15:C17", "length_angstrom": 1.390}
{"bond": "C17-S18", "length_angstrom": 1.757}
{"bond": "C9-C19", "length_angstrom": 1.538}
{"bond": "C19-C20", "length_angstrom": 1.539}
{"bond": "C20-C21", "length_angstrom": 1.535}
{"bond": "C21-N22", "length_angstrom": 1.462}
{"bond": "C21-C4", "length_angstrom": 1.561}
{"bond": "C17:C11", "length_angstrom": 1.409}
{"bond": "C1-H23", "length_angstrom": 1.079}
{"bond": "C1-H24", "length_angstrom": 1.079}
{"bond": "C6-H25", "length_angstrom": 1.085}
{"bond": "C6-H26", "length_angstrom": 1.091}
{"bond": "C6-H27", "length_angstrom": 1.090}
{"bond": "C7-H28", "length_angstrom": 1.091}
{"bond": "C7-H29", "length_angstrom": 1.089}
{"bond": "C7-H30", "length_angstrom": 1.088}
{"bond": "C8-H31", "length_angstrom": 1.091}
{"bond": "C8-H32", "length_angstrom": 1.084}
{"bond": "C8-H33", "length_angstrom": 1.087}
{"bond": "C9-H34", "length_angstrom": 1.088}
{"bond": "C10-H35", "length_angstrom": 1.089}
{"bond": "C10-H36", "length_angstrom": 1.091}
{"bond": "C14-H37", "length_angstrom": 1.083}
{"bond": "C16-H38", "length_angstrom": 1.091}
{"bond": "C16-H39", "length_angstrom": 1.091}
{"bond": "C16-H40", "length_angstrom": 1.087}
{"bond": "S18-H41", "length_angstrom": 1.337}
{"bond": "C19-H42", "length_angstrom": 1.088}
{"bond": "C19-H43", "length_angstrom": 1.088}
{"bond": "C20-H44", "length_angstrom": 1.090}
{"bond": "C20-H45", "length_angstrom": 1.088}
{"bond": "C21-H46", "length_angstrom": 1.094}
{"bond": "N22-H47", "length_angstrom": 1.013}
{"bond": "N22-H48", "length_angstrom": 1.011}

{"angle": "C1-C2-Cl3", "value_degrees": 114.8}
{"angle": "C1-C2-C4", "value_degrees": 128.3}
{"angle": "Cl3-C2-C4", "value_degrees": 116.8}
{"angle": "C2-C4-C5", "value_degrees": 110.4}
{"angle": "C2-C4-C9", "value_degrees": 110.3}
{"angle": "C2-C4-C21", "value_degrees": 108.6}
{"angle": "C5-C4-C9", "value_degrees": 112.8}
{"angle": "C5-C4-C21", "value_degrees": 114.6}
{"angle": "C9-C4-C21", "value_degrees": 99.5}
{"angle": "C4-C5-C6", "value_degrees": 112.7}
{"angle": "C4-C5-C7", "value_degrees": 109.9}
{"angle": "C4-C5-C8", "value_degrees": 114.5}
{"angle": "C6-C5-C7", "value_degrees": 108.2}
{"angle": "C6-C5-C8", "value_degrees": 105.2}